Computed geometry and vibrations (gas phase, Å, at the energy minimum)

C#C[C@H]1CCCNCC[C@@]1(Br)OC, C10H16BrNO

29
C#C[C@H]1CCCNCC[C@@]1(Br)OC
H -0.427 2.925 -1.326
C 2.059 0.829 -1.566
O -2.246 -0.073 1.211
H 2.648 0.743 -2.480
H 1.796 0.284 1.084
C -0.545 -1.843 -0.177
H -3.479 -0.985 2.501
H -1.866 -0.654 3.166
Br -0.271 1.486 2.385
C -2.416 -0.987 2.285
H -1.544 0.561 -1.136
C 0.001 2.020 -0.895
H 2.014 -1.442 1.013
H 3.058 -0.898 -0.885
N 0.751 1.339 -1.947
H -0.041 -1.337 1.762
H -2.110 -1.994 2.003
H 0.659 2.348 -0.084
C 0.002 -0.873 0.775
H -1.976 1.883 -0.060
C 2.026 -0.540 -0.909
H 0.867 1.969 -2.724
H 2.591 1.531 -0.905
C -0.969 0.324 0.874
H 1.469 -1.228 -1.546
C -0.996 -2.645 -0.956
H -1.394 -3.344 -1.649
C 1.506 -0.608 0.528
C -1.168 1.210 -0.343

Vibrational wavenumbers, cm⁻¹: 43, 60, 115, 132, 153, 172, 190, 202, 237, 250, 288, 303, 323, 338, 365, 383, 416, 462, 500, 521, 603, 641, 651, 658, 711, 747, 810, 850, 860, 913, 958, 980, 1026, 1037, 1074, 1088, 1131, 1149, 1161, 1178, 1183, 1211, 1222, 1236, 1268, 1312, 1323, 1327, 1348, 1361, 1389, 1398, 1409, 1414, 1432, 1467, 1474, 1482, 1485, 1489, 1502, 1507, 1513, 1522, 2168, 2939, 3012, 3032, 3033, 3046, 3052, 3060, 3072, 3079, 3090, 3097, 3107, 3108, 3155, 3460, 3572
Zero-point energy: 155.9 kcal/mol
Entropy at 298.15 K (vibrations below 60 cm^-1 counted as 60): 488.6 J/(mol K)
Rotational constants (GHz): 0.750, 0.538, 0.413

O=C(N[C@]12CCCC[C@H]1CNCS2)[C@H]1NC[C@H]1C(F)F, C13H21F2N3OS

41
O=C(N[C@]12CCCC[C@H]1CNCS2)[C@H]1NC[C@H]1C(F)F
H -3.798 0.254 -3.570
C 2.464 -0.664 2.230
N 2.058 2.201 1.084
C -2.846 -0.225 -3.345
H -1.221 0.484 1.619
H 3.321 -2.640 2.314
F -2.602 2.754 -3.385
N -2.861 -1.127 -2.159
C -1.940 0.052 -0.156
C -2.356 2.008 -2.271
H -0.300 -2.251 1.396
H 1.607 -3.690 0.806
N -0.903 0.160 0.717
C 1.275 1.562 2.131
H -0.789 -0.977 -1.678
H 1.701 -2.530 2.983
H 2.857 -0.350 3.199
C -1.789 0.684 -2.687
C 1.500 1.985 -0.220
H -2.489 -0.739 -4.234
H -0.035 -2.246 -0.336
H 2.429 -2.348 0.027
C 1.744 -2.608 0.836
H 3.018 1.885 1.113
C 2.342 -2.181 2.169
H 0.492 2.391 -0.252
H 0.447 -0.287 2.810
H 3.176 -0.337 1.469
H 1.740 1.786 3.092
O -3.072 0.365 0.191
C 0.397 -1.933 0.615
C 1.125 0.038 2.008
C -1.703 -0.404 -1.579
F -1.444 2.702 -1.529
H -3.274 1.941 -1.691
H -0.864 0.860 -3.233
H 2.102 2.474 -0.982
H 0.295 2.044 2.133
H -3.669 -0.920 -1.582
C 0.450 -0.400 0.688
S 1.413 0.227 -0.741

Vibrational wavenumbers, cm⁻¹: 34, 47, 56, 78, 92, 112, 133, 145, 149, 170, 185, 210, 255, 270, 297, 314, 332, 356, 358, 393, 399, 422, 451, 462, 486, 512, 555, 561, 580, 609, 670, 676, 695, 744, 782, 800, 822, 846, 854, 864, 880, 886, 893, 908, 948, 971, 989, 992, 1004, 1029, 1056, 1061, 1067, 1088, 1099, 1104, 1118, 1122, 1136, 1162, 1183, 1186, 1188, 1192, 1222, 1238, 1260, 1262, 1277, 1296, 1297, 1311, 1322, 1325, 1335, 1343, 1367, 1376, 1382, 1388, 1394, 1397, 1400, 1408, 1455, 1464, 1469, 1475, 1484, 1487, 1488, 1494, 1504, 1509, 1518, 1716, 2976, 3020, 3025, 3032, 3042, 3044, 3063, 3076, 3083, 3084, 3089, 3090, 3095, 3103, 3118, 3126, 3147, 3151, 3503, 3533, 3572
Zero-point energy: 218.3 kcal/mol
Entropy at 298.15 K (vibrations below 60 cm^-1 counted as 60): 579.1 J/(mol K)
Rotational constants (GHz): 0.564, 0.223, 0.192

O=C(N[C@]12CCCC[C@H]1CNCS2)[C@@H]1NC[C@H]1C(F)F, C13H21F2N3OS

41
O=C(N[C@]12CCCC[C@H]1CNCS2)[C@@H]1NC[C@H]1C(F)F
H 0.698 -2.279 3.783
H -2.418 2.066 -2.157
N -2.511 1.355 -1.445
N -0.309 0.365 -0.185
N 2.226 -2.106 2.374
C 3.024 1.631 0.029
H 1.596 1.235 2.414
H -3.414 -2.523 -2.381
C 1.002 1.422 1.518
H 0.080 1.901 1.854
H 3.567 -0.221 -0.948
H -3.203 -1.070 -0.367
C 1.778 2.328 0.564
H 1.907 -2.916 1.856
H 3.527 2.268 -0.700
C -3.890 0.815 -1.297
H 3.732 1.478 0.847
H 1.136 2.609 -0.275
H -4.538 1.027 -2.147
S -0.274 -0.987 2.065
C 2.819 -1.143 1.457
C -0.771 -0.487 -1.130
H -4.381 1.111 -0.375
H 1.555 -1.503 -0.223
C 0.645 0.079 0.875
H 3.200 -0.318 2.063
C -2.001 0.026 -1.850
H 3.686 -1.610 0.987
C 1.126 -1.543 3.105
H -1.858 -0.107 -2.923
H 2.055 0.471 -1.500
C 1.898 -0.635 0.338
C -3.974 -1.597 -2.266
H 1.490 -0.703 3.695
O -0.328 -1.588 -1.410
F -5.216 -1.897 -1.799
F -4.142 -1.054 -3.505
C 2.664 0.293 -0.611
C -3.316 -0.613 -1.348
H -0.913 1.169 -0.060
H 2.046 3.251 1.080

Vibrational wavenumbers, cm⁻¹: 20, 24, 46, 61, 73, 106, 122, 144, 157, 176, 194, 200, 248, 260, 304, 316, 348, 365, 377, 391, 395, 422, 446, 493, 494, 518, 547, 573, 622, 661, 683, 696, 712, 762, 783, 797, 826, 840, 852, 859, 895, 911, 929, 932, 957, 976, 982, 1015, 1019, 1023, 1038, 1055, 1061, 1068, 1092, 1098, 1108, 1117, 1147, 1162, 1167, 1184, 1190, 1211, 1218, 1224, 1238, 1271, 1285, 1296, 1300, 1304, 1309, 1329, 1344, 1354, 1365, 1369, 1373, 1382, 1388, 1390, 1405, 1407, 1416, 1433, 1476, 1484, 1489, 1495, 1502, 1505, 1514, 1524, 1562, 1748, 3030, 3033, 3034, 3042, 3046, 3057, 3068, 3073, 3077, 3077, 3083, 3085, 3095, 3101, 3102, 3114, 3122, 3131, 3506, 3512, 3543
Zero-point energy: 218.6 kcal/mol
Entropy at 298.15 K (vibrations below 60 cm^-1 counted as 60): 583.2 J/(mol K)
Rotational constants (GHz): 0.584, 0.173, 0.157

O=C(N[C@]12CCCC[C@H]1CNCS2)[C@@H]1NC[C@@H]1C(F)F, C13H21F2N3OS

41
O=C(N[C@]12CCCC[C@H]1CNCS2)[C@@H]1NC[C@@H]1C(F)F
C -1.359 2.094 -1.645
C -0.246 -0.803 0.623
H -1.414 -1.417 3.707
C 1.941 0.066 1.665
H -1.638 2.686 -0.773
H -0.846 1.421 -4.179
C -0.249 2.728 -2.528
F 1.215 0.892 -2.760
C -1.609 -1.431 0.948
H -2.092 -1.720 0.017
C -1.202 0.633 -1.202
O -1.799 -0.256 -1.782
H -1.282 3.127 -4.489
H 2.401 0.291 2.628
C 0.522 -0.469 1.920
C -1.146 2.366 -3.724
H -0.048 0.335 2.404
F 1.683 2.400 -1.243
N -2.283 2.227 -2.782
H 1.912 1.006 1.108
C 0.561 -1.651 2.888
C 2.309 -1.152 -0.370
N -0.450 0.457 -0.087
C -0.827 -2.191 3.203
H 2.213 -0.235 -0.946
H -0.989 -3.431 1.455
H -2.794 1.360 -2.915
H -2.539 -2.955 2.126
H -0.221 3.803 -2.363
H -0.753 -3.035 3.889
C -1.529 -2.602 1.917
H 2.989 -1.674 1.462
H 2.991 -1.819 -0.894
H 0.078 1.254 0.227
H -2.215 -0.635 1.393
H 1.814 2.729 -3.202
C 1.156 2.222 -2.498
S 0.695 -2.010 -0.389
H 1.159 -2.456 2.455
N 2.827 -0.827 0.933
H 1.065 -1.327 3.802

Vibrational wavenumbers, cm⁻¹: 24, 63, 67, 80, 101, 106, 118, 139, 148, 178, 192, 222, 236, 253, 298, 322, 338, 349, 365, 392, 410, 419, 437, 455, 460, 504, 538, 552, 612, 640, 666, 667, 686, 741, 772, 791, 808, 846, 848, 873, 876, 893, 916, 940, 965, 978, 991, 998, 1024, 1040, 1052, 1054, 1073, 1077, 1097, 1104, 1115, 1124, 1135, 1160, 1176, 1187, 1191, 1204, 1223, 1248, 1248, 1263, 1269, 1286, 1299, 1309, 1321, 1325, 1340, 1352, 1366, 1371, 1376, 1381, 1393, 1398, 1406, 1411, 1424, 1439, 1478, 1484, 1488, 1491, 1495, 1505, 1508, 1523, 1548, 1746, 2983, 3016, 3019, 3029, 3032, 3042, 3050, 3057, 3073, 3080, 3081, 3084, 3090, 3092, 3102, 3118, 3121, 3147, 3498, 3528, 3626
Zero-point energy: 218.3 kcal/mol
Entropy at 298.15 K (vibrations below 60 cm^-1 counted as 60): 578.2 J/(mol K)
Rotational constants (GHz): 0.557, 0.240, 0.202

O=C(N[C@]12CCCC[C@@H]1CNCS2)[C@H]1NC[C@H]1C(F)F, C13H21F2N3OS

41
O=C(N[C@]12CCCC[C@@H]1CNCS2)[C@H]1NC[C@H]1C(F)F
H -1.100 2.320 -2.925
H 2.607 1.825 -2.626
F 0.341 2.684 -4.263
N 0.521 -3.073 -1.087
C -2.172 -0.494 1.351
H -2.775 -1.395 1.492
C -0.172 -1.969 1.077
C 0.950 -2.504 0.183
C 0.370 -1.493 2.425
H -0.050 -3.892 -0.914
H 0.604 4.004 -2.119
H -1.364 -1.929 3.609
C -0.024 2.217 -3.036
C -0.558 1.496 -0.254
C 0.597 2.444 -0.528
H -2.795 0.260 0.877
H 2.926 3.354 -1.775
H -0.520 -2.588 -2.828
C -1.649 -0.007 2.697
H -1.088 0.920 2.554
N 1.947 1.838 -0.566
H 2.548 2.132 0.192
H 0.944 -2.303 2.881
C -0.223 -2.133 -1.885
C -1.023 -0.871 0.412
O -1.706 1.892 -0.377
H -2.492 0.233 3.346
F 0.273 0.887 -3.023
N -0.163 0.269 0.141
H 1.677 -1.716 -0.038
C -0.757 -1.054 3.356
H 0.491 3.279 0.167
C 2.246 2.508 -1.862
H 1.065 -0.663 2.271
H 1.497 -3.271 0.735
H -0.345 -0.672 4.291
H 0.411 -1.276 -2.105
S -1.771 -1.523 -1.131
C 0.770 2.940 -1.985
H 0.828 0.117 0.008
H -0.865 -2.796 1.260

Vibrational wavenumbers, cm⁻¹: 26, 49, 60, 66, 85, 97, 125, 132, 153, 198, 205, 243, 250, 251, 290, 316, 339, 356, 378, 394, 413, 431, 443, 488, 502, 533, 539, 573, 580, 660, 675, 687, 698, 768, 789, 793, 817, 851, 853, 865, 887, 896, 915, 948, 956, 963, 984, 998, 1012, 1024, 1042, 1049, 1072, 1082, 1103, 1105, 1111, 1116, 1145, 1155, 1172, 1176, 1176, 1183, 1228, 1229, 1247, 1264, 1281, 1291, 1304, 1306, 1315, 1324, 1339, 1347, 1366, 1369, 1374, 1385, 1386, 1389, 1395, 1399, 1415, 1429, 1477, 1485, 1488, 1491, 1493, 1505, 1508, 1520, 1564, 1744, 3011, 3019, 3020, 3028, 3037, 3046, 3058, 3065, 3068, 3075, 3076, 3078, 3088, 3121, 3127, 3131, 3133, 3135, 3513, 3538, 3542
Zero-point energy: 218.5 kcal/mol
Entropy at 298.15 K (vibrations below 60 cm^-1 counted as 60): 578.9 J/(mol K)
Rotational constants (GHz): 0.498, 0.239, 0.212

O=C(CCl)CCC(=O)C1CC1, C8H11ClO2

22
O=C(CCl)CCC(=O)C1CC1
H -2.572 1.794 0.277
H 2.037 0.833 1.915
H -2.199 -1.430 -1.463
C -0.170 -1.110 -0.807
C -1.599 -0.643 -1.004
Cl -4.369 0.841 -0.907
C 2.711 0.244 1.313
H 2.437 -1.325 -0.250
O 0.215 1.073 0.062
H -0.131 -1.969 -0.135
H 3.416 -0.374 1.845
H 2.684 1.752 -0.286
C -2.230 -0.307 0.330
C 0.684 -0.017 -0.206
H 4.076 0.562 -0.401
H -1.643 0.224 -1.661
C 3.098 0.795 -0.010
H -3.679 0.887 1.352
H 0.282 -1.425 -1.750
C 2.104 -0.344 0.054
O -1.996 -0.948 1.328
C -3.157 0.886 0.402

Vibrational wavenumbers, cm⁻¹: 26, 42, 60, 60, 98, 158, 192, 240, 270, 314, 368, 411, 481, 554, 628, 675, 728, 766, 802, 820, 840, 883, 885, 914, 971, 1000, 1048, 1057, 1096, 1103, 1118, 1128, 1145, 1205, 1217, 1221, 1227, 1250, 1284, 1366, 1401, 1438, 1448, 1462, 1463, 1469, 1501, 1748, 1775, 3049, 3064, 3092, 3095, 3122, 3154, 3157, 3181, 3190, 3248, 3261
Zero-point energy: 111.5 kcal/mol
Entropy at 298.15 K (vibrations below 60 cm^-1 counted as 60): 459.5 J/(mol K)
Rotational constants (GHz): 2.406, 0.404, 0.400